Calculated enthalpies of homolysis of OCc1cnncn1 (gas phase, 298.15 K, from a machine-learned potential, ±0.5 kcal/mol):

{"bond": "C-H", "radicals_formed": "OCc1cnn[c]n1 + [H] (hydrogen atom)", "enthalpy_of_homolysis_kcal_per_mol": 110.6}
{"bond": "C-H", "radicals_formed": "OCc1[c]nncn1 + [H] (hydrogen atom)", "enthalpy_of_homolysis_kcal_per_mol": 108.5}
{"bond": "O-H", "radicals_formed": "[O]Cc1cnncn1 + [H] (hydrogen atom)", "enthalpy_of_homolysis_kcal_per_mol": 106.8}
{"bond": "C-C", "radicals_formed": "[CH2]O + [c]1cnncn1", "enthalpy_of_homolysis_kcal_per_mol": 95.5}
{"bond": "C-O", "radicals_formed": "[OH] (hydroxyl radical) + [CH2]c1cnncn1", "enthalpy_of_homolysis_kcal_per_mol": 83.6}
{"bond": "C-H", "radicals_formed": "O[CH]c1cnncn1 + [H] (hydrogen atom)", "enthalpy_of_homolysis_kcal_per_mol": 77.6}